**Conformers, calculated (isolated molecules, atoms numbered as in the SMILES, hydrogens last, from a machine-learned potential, ±0.4 kJ/mol)**

N#Cc1ccc(/C=C\C=C\[C@H]2CO2)cc1:

conformer	shape	energy above the lowest (kJ/mol)
1	C5-C6-C7-C8 -141°; C7-C8-C9-C10 -176°; C9-C10-C11-C12 152°	0.0
2	C5-C6-C7-C8 -38°; C7-C8-C9-C10 175°; C9-C10-C11-C12 -66°	1.5
3	C5-C6-C7-C8 38°; C7-C8-C9-C10 -177°; C9-C10-C11-C12 -71°	2.1
4	C5-C6-C7-C8 89°; C7-C8-C9-C10 180°; C9-C10-C11-C12 -68°	9.9
5	C5-C6-C7-C8 -43°; C7-C8-C9-C10 -42°; C9-C10-C11-C12 -69°	17.1

N#Cc1ccc(/C=C/C=C/CF)cc1:

conformer	shape	energy above the lowest (kJ/mol)
1	C5-C6-C7-C8 -176°; C7-C8-C9-C10 180°; C9-C10-C11-F12 -1°	0.0
2	C5-C6-C7-C8 -13°; C7-C8-C9-C10 -32°; C9-C10-C11-F12 -2°	13.3

N#Cc1ccc(/C=C/C=C\CF)cc1:

conformer	shape	energy above the lowest (kJ/mol)
1	C5-C6-C7-C8 -8°; C7-C8-C9-C10 178°; C9-C10-C11-F12 127°	0.0
2	C5-C6-C7-C8 12°; C7-C8-C9-C10 38°; C9-C10-C11-F12 -90°	8.5
3	C5-C6-C7-C8 167°; C7-C8-C9-C10 -36°; C9-C10-C11-F12 -142°	9.6
4	C5-C6-C7-C8 168°; C7-C8-C9-C10 -37°; C9-C10-C11-F12 -27°	23.3

N#Cc1ccc(/C=C\C=C/CF)cc1:

conformer	shape	energy above the lowest (kJ/mol)
1	C5-C6-C7-C8 38°; C7-C8-C9-C10 -169°; C9-C10-C11-F12 -128°	0.0
2	C5-C6-C7-C8 143°; C7-C8-C9-C10 171°; C9-C10-C11-F12 -5°	3.3
3	C5-C6-C7-C8 -41°; C7-C8-C9-C10 -49°; C9-C10-C11-F12 -140°	6.2

N#Cc1ccc(/C=C\C=C\CF)cc1:

conformer	shape	energy above the lowest (kJ/mol)
1	C5-C6-C7-C8 42°; C7-C8-C9-C10 -177°; C9-C10-C11-F12 -122°	0.0
2	C5-C6-C7-C8 141°; C7-C8-C9-C10 175°; C9-C10-C11-F12 -122°	0.4
3	C5-C6-C7-C8 140°; C7-C8-C9-C10 -43°; C9-C10-C11-F12 0°	14.2

N#Cc1ccc(/C=C/C=C/CN)cc1:

conformer	shape	energy above the lowest (kJ/mol)
1	C5-C6-C7-C8 -173°; C7-C8-C9-C10 -180°; C9-C10-C11-N12 124°; C10-C11-N12-H23 -66°	0.0
2	C5-C6-C7-C8 -6°; C7-C8-C9-C10 179°; C9-C10-C11-N12 -7°; C10-C11-N12-H23 174°	0.4
3	C5-C6-C7-C8 5°; C7-C8-C9-C10 -179°; C9-C10-C11-N12 0°; C10-C11-N12-H23 60°	0.6
4	C5-C6-C7-C8 -175°; C7-C8-C9-C10 -180°; C9-C10-C11-N12 -117°; C10-C11-N12-H23 -65°	0.6
5	C5-C6-C7-C8 -4°; C7-C8-C9-C10 180°; C9-C10-C11-N12 -121°; C10-C11-N12-H23 -61°	6.7